Proton affinities of C=CCC(=O)C=CCCC, computed (isolated molecules, 298.15 K, ±0.5 kcal/mol)

{"ion_formed": "C=CCC(=[OH+])C=CCCC", "atom": "O", "proton_affinity_kcal_per_mol": 211.8}